Enthalpies of isomers, computed (gas phase, 298.15 K):

**C8H11ClN2S (±0.9 kJ/mol)**

isomer: relative enthalpy (kJ/mol)
CS[C@H](Cl)[C@@H](C)c1cnccn1: 0
CS[C@H](Cl)[C@H](C)c1cnccn1: 0

**C11H11F3O (±3 kJ/mol)**

FC(F)(F)O[C@H]1CCc2ccccc2C1: 0
FC(F)(F)Oc1ccc2c(c1)CCCC2: 13
Cc1cc2c(c(OC(F)(F)F)c1)CCC2: 15
OCc1ccc(C(F)(F)F)c2c1CCC2: 28
FC(F)(F)Oc1ccc(C2CCC2)cc1: 121
FC(F)(F)COc1cccc(C2CC2)c1: 158
FC(F)(F)c1cc(C2CC2)c(C2CC2)o1: 266